Calculated bond dissociation enthalpy by substituent (isolated molecules, 298.15 K, from a machine-learned potential, ±0.6 kcal/mol):

substituent,molecule,product,bond dissociation enthalpy (kcal/mol)
H,FC(F)(F)c1cncnc1,FC(F)(F)c1[c]ncnc1 + [H],107.5
mercapto,FC(F)(F)c1cnc(S)nc1,FC(F)(F)c1[c]nc(S)nc1 + [H],107.7
chloro,FC(F)(F)c1cnc(Cl)nc1,FC(F)(F)c1[c]nc(Cl)nc1 + [H],108.4
trifluoromethyl,FC(F)(F)c1cnc(C(F)(F)F)nc1,FC(F)(F)c1[c]nc(C(F)(F)F)nc1 + [H],108.6
methylsulfonyl,CS(=O)(=O)c1ncc(C(F)(F)F)cn1,CS(=O)(=O)c1n[c]c(C(F)(F)F)cn1 + [H],108.7

substituent,molecule,product,bond dissociation enthalpy (kcal/mol)
phenoxy,FC(F)(F)OC=C=CCOc1ccccc1,FC(F)(F)O[C]=C=CCOc1ccccc1 + [H],100.1
H,CC=C=COC(F)(F)F,CC=C=[C]OC(F)(F)F + [H],100.2
4-methylphenyl,Cc1ccc(CC=C=COC(F)(F)F)cc1,Cc1ccc(CC=C=[C]OC(F)(F)F)cc1 + [H],100.9
cyanomethyl,N#CCCC=C=COC(F)(F)F,N#CCCC=C=[C]OC(F)(F)F + [H],101.0
acetamido,CC(=O)NCC=C=COC(F)(F)F,CC(=O)NCC=C=[C]OC(F)(F)F + [H],101.1

substituent,molecule,product,bond dissociation enthalpy (kcal/mol)
methylthio,CCc1cccc(SC)c1,CCc1c[c]cc(SC)c1 + [H],112.3
methyl,CCc1cccc(C)c1,CCc1c[c]cc(C)c1 + [H],112.3
vinyl,C=Cc1cccc(CC)c1,C=Cc1c[c]cc(CC)c1 + [H],112.4
acetamido,CCc1cccc(NC(C)=O)c1,CCc1c[c]cc(NC(C)=O)c1 + [H],112.6
carboxy,CCc1cccc(C(=O)O)c1,CCc1c[c]cc(C(=O)O)c1 + [H],112.9